# Computed conformers (gas phase, atoms numbered as in the SMILES, hydrogens last, ±0.1 kcal/mol)

## CCc1cc(O)cc(F)c1

conformer: shape, relative energy (kcal/mol)
1: C1-C2-C3-C4 -88°; C4-C5-O6-H17 0°, 0.00
2: C1-C2-C3-C4 -95°; C4-C5-O6-H17 180°, 0.09
3: C1-C2-C3-C4 -89°; C4-C5-O6-H17 -179°, 0.09

## CCc1cc(OC(C)=O)cc(C(=O)OC)c1

1: C1-C2-C3-C4 -86°; C4-C5-O6-C7 60°; C5-O6-C7-C8 180°; C10-C11-C12-O13 180°; C11-C12-O14-C15 180°, 0.00
2: C1-C2-C3-C4 87°; C4-C5-O6-C7 -58°; C5-O6-C7-C8 -178°; C10-C11-C12-O13 0°; C11-C12-O14-C15 180°, 0.05
3: C1-C2-C3-C4 -91°; C4-C5-O6-C7 -74°; C5-O6-C7-C8 -180°; C10-C11-C12-O13 2°; C11-C12-O14-C15 179°, 0.27
4: C1-C2-C3-C4 91°; C4-C5-O6-C7 105°; C5-O6-C7-C8 179°; C10-C11-C12-O13 180°; C11-C12-O14-C15 179°, 0.30
5: C1-C2-C3-C4 23°; C4-C5-O6-C7 -103°; C5-O6-C7-C8 -179°; C10-C11-C12-O13 -177°; C11-C12-O14-C15 -180°, 1.10

## CCc1cc(S(C)(=O)=O)cc(S(C)(=O)=O)c1

1: C1-C2-C3-C4 88°; C4-C5-S6-C7 -98°; C10-C11-S12-C13 83°, 0.00
2: C1-C2-C3-C4 -5°; C4-C5-S6-C7 95°; C10-C11-S12-C13 -81°, 0.62
3: C1-C2-C3-C4 -87°; C4-C5-S6-C7 -93°; C10-C11-S12-C13 -88°, 1.09
4: C1-C2-C3-C4 -90°; C4-C5-S6-C7 90°; C10-C11-S12-C13 88°, 1.23

## CN(C)c1cc(S(C)(=O)=O)cc(S(C)(=O)=O)c1

1: C1-N2-C4-C5 13°; C5-C6-S7-C8 -101°; C11-C12-S13-C14 80°, 0.00
2: C1-N2-C4-C5 -166°; C5-C6-S7-C8 -95°; C11-C12-S13-C14 -86°, 1.08
3: C1-N2-C4-C5 -12°; C5-C6-S7-C8 94°; C11-C12-S13-C14 85°, 1.26

## CN(C)c1cc(S)cc(S)c1

1: C1-N2-C4-C5 16°; C5-C6-S7-H19 -178°; C8-C9-S10-H21 -5°, 0.00
2: C1-N2-C4-C5 -165°; C5-C6-S7-H19 174°; C8-C9-S10-H21 -176°, 0.12
3: C1-N2-C4-C5 -165°; C5-C6-S7-H19 -5°; C8-C9-S10-H21 -176°, 0.33

## COC(=O)c1cc(Br)cc(-c2ccccc2)c1

1: C1-O2-C3-O4 0°; O2-C3-C5-C6 2°; C9-C10-C11-C12 -37°, 0.00
2: C1-O2-C3-O4 0°; O2-C3-C5-C6 -179°; C9-C10-C11-C12 -142°, 0.15